**Reaction enthalpies from bond strengths, computed (gas phase, 298.15 K, bond dissociation enthalpies in kcal/mol, from a machine-learned potential, ±0.5 kcal/mol)**

O=C=C(CCl)CBr + Cl -> O=C=C(Cl)CCl + CBr: ΔH 16.0 kcal/mol
  broken: C-C in O=C=C(CCl)CBr 92.0, Cl-H in Cl 103.0
  formed: C-Cl in O=C=C(Cl)CCl 78.4, C-H in CBr 100.6

O=C=C(CO)c1cccs1 + [H][H] -> O=C=Cc1cccs1 + CO: ΔH -5.6 kcal/mol
  broken: C-C in O=C=C(CO)c1cccs1 76.3, H-H in [H][H] 104.1
  formed: C-H in O=C=Cc1cccs1 90.0, C-H in CO 96.0

O=C=C(C[N+](=O)[O-])C1CCC1 + CCl -> CC(=C=O)C1CCC1 + O=[N+]([O-])CCl: ΔH 6.8 kcal/mol
  broken: C-C in O=C=C(C[N+](=O)[O-])C1CCC1 89.4, C-Cl in CCl 83.6
  formed: C-C in CC(=C=O)C1CCC1 89.0, C-Cl in O=[N+]([O-])CCl 77.2

O=C=C(Cc1cccs1)C1CC1 + BrBr -> BrC1CC1 + O=C=C(Br)Cc1cccs1: ΔH 3.4 kcal/mol
  broken: C-C in O=C=C(Cc1cccs1)C1CC1 101.0, Br-Br in BrBr 46.0
  formed: C-Br in BrC1CC1 77.5, C-Br in O=C=C(Br)Cc1cccs1 66.1